Computed reaction energies (gas phase, 298.15 K, ±3 kJ/mol):

reaction: type; ΔH (kJ/mol); ΔG (kJ/mol)
- CC(=O)OCC(N)CCO + ClCl = CC(=O)OCC(N)C(Cl)CO + Cl: chlorination of a saturated carbon; -128; -124